Conformers, calculated (gas phase, atoms numbered as in the SMILES, hydrogens last, ±0.4 kJ/mol)

BrN1CC[C@@H](C2CC2)C1:

conformer: shape | relative energy (kJ/mol)
1: C4-C5-C6-C7 -157° | 0.00
2: C4-C5-C6-C7 -88° | 2.20
3: C4-C5-C6-C7 -36° | 3.34
4: C4-C5-C6-C7 72° | 4.87
5: C4-C5-C6-C7 43° | 5.13

O=C(c1nnno1)N(c1nnns1)C(F)(F)F:

1: O1-C2-C3-N4 139°; O1-C2-N8-C9 145°; C2-N8-C9-N10 -25°; C2-N8-C14-F15 72° | 0.00
2: O1-C2-C3-N4 112°; O1-C2-N8-C9 -14°; C2-N8-C9-N10 -165°; C2-N8-C14-F15 -134° | 0.00
3: O1-C2-C3-N4 -58°; O1-C2-N8-C9 -12°; C2-N8-C9-N10 -166°; C2-N8-C14-F15 105° | 1.76
4: O1-C2-C3-N4 -32°; O1-C2-N8-C9 143°; C2-N8-C9-N10 -19°; C2-N8-C14-F15 -48° | 6.90

C=C[C@@H](O/C=C/[SiH3])OC(F)(F)F:

1: C1-C2-C3-O4 16°; C2-C3-O4-C5 65°; C3-O4-C5-C6 -179°; C2-C3-O8-C9 152°; C3-O8-C9-F10 -180° | 0.00
2: C1-C2-C3-O4 128°; C2-C3-O4-C5 -170°; C3-O4-C5-C6 -178°; C2-C3-O8-C9 106°; C3-O8-C9-F10 -178° | 0.15
3: C1-C2-C3-O4 124°; C2-C3-O4-C5 -163°; C3-O4-C5-C6 -4°; C2-C3-O8-C9 88°; C3-O8-C9-F10 58° | 0.29
4: C1-C2-C3-O4 7°; C2-C3-O4-C5 -93°; C3-O4-C5-C6 15°; C2-C3-O8-C9 149°; C3-O8-C9-F10 176° | 1.73
5: C1-C2-C3-O4 9°; C2-C3-O4-C5 -161°; C3-O4-C5-C6 -5°; C2-C3-O8-C9 91°; C3-O8-C9-F10 62° | 2.94